Heats of reaction (computed, gas phase, 298.15 K, from a machine-learned potential, ±4 kJ/mol):

| reaction | type | ΔH (kJ/mol) |
| --- | --- | --- |
| COC(=O)c1cc2ccc(OC)cc2o1 + methane (C) → methyl formate (COC=O) + COc1ccc2cc(C)oc2c1 | exchange of groups with methane | 23 |
| CC(=O)Oc1cc(C(F)(F)F)c(C(F)(F)F)o1 + methane (C) → CC(=O)Oc1cc(C(F)(F)F)c(C)o1 + fluoroform (FC(F)F) | exchange of groups with methane | -16 |
| CP(C)C1CCNC1N + chlorine (ClCl) → CP(C)C1(Cl)CCNC1N + hydrogen chloride (Cl) | chlorination of a saturated carbon | -137 |